# Computed reaction enthalpies from bond strengths (gas phase, 298.15 K, bond dissociation enthalpies in kJ/mol, ±1.9 kJ/mol)

FN1CCC(Br)C1 + methane (C) -> CN1CCC(Br)C1 + hydrogen fluoride (F): ΔH -169 kJ/mol
  broken: N-F in FN1CCC(Br)C1 285, C-H in methane (C) 438
  formed: N-C in CN1CCC(Br)C1 322, F-H in hydrogen fluoride (F) 570